Effects of one substituent, computed (gas phase, 298.15 K, machine-learned potential, ±0.02 eV)

Bond dissociation enthalpy:

{"substituent": "acetoxy", "molecule": "CC(=O)OCCCCCCl", "product": "CC(=O)OCC[CH]CCCl + [H]", "bond_dissociation_enthalpy_ev": 4.277}
{"substituent": "H", "molecule": "CCCCCCl", "product": "CC[CH]CCCl + [H]", "bond_dissociation_enthalpy_ev": 4.306}
{"substituent": "hydroxy", "molecule": "OCCCCCCl", "product": "OCC[CH]CCCl + [H]", "bond_dissociation_enthalpy_ev": 4.228}
{"substituent": "ethynyl", "molecule": "C#CCCCCCCl", "product": "C#CCC[CH]CCCl + [H]", "bond_dissociation_enthalpy_ev": 4.313}
{"substituent": "methoxy", "molecule": "COCCCCCCl", "product": "COCC[CH]CCCl + [H]", "bond_dissociation_enthalpy_ev": 4.311}
{"substituent": "acetamido", "molecule": "CC(=O)NCCCCCCl", "product": "CC(=O)NCC[CH]CCCl + [H]", "bond_dissociation_enthalpy_ev": 4.283}
{"substituent": "fluoro", "molecule": "FCCCCCCl", "product": "FCC[CH]CCCl + [H]", "bond_dissociation_enthalpy_ev": 4.324}
{"substituent": "phenyl", "molecule": "ClCCCCCc1ccccc1", "product": "ClCC[CH]CCc1ccccc1 + [H]", "bond_dissociation_enthalpy_ev": 4.286}
{"substituent": "methylsulfonyl", "molecule": "CS(=O)(=O)CCCCCCl", "product": "CS(=O)(=O)CC[CH]CCCl + [H]", "bond_dissociation_enthalpy_ev": 4.320}
{"substituent": "formyl", "molecule": "O=CCCCCCCl", "product": "O=CCC[CH]CCCl + [H]", "bond_dissociation_enthalpy_ev": 4.298}
{"substituent": "isopropyl", "molecule": "CC(C)CCCCCCl", "product": "CC(C)CC[CH]CCCl + [H]", "bond_dissociation_enthalpy_ev": 4.299}
{"substituent": "ethyl", "molecule": "CCCCCCCCl", "product": "CCCC[CH]CCCl + [H]", "bond_dissociation_enthalpy_ev": 4.310}
{"substituent": "aminomethyl", "molecule": "NCCCCCCCl", "product": "NCCC[CH]CCCl + [H]", "bond_dissociation_enthalpy_ev": 4.271}
{"substituent": "nitro", "molecule": "O=[N+]([O-])CCCCCCl", "product": "O=[N+]([O-])CC[CH]CCCl + [H]", "bond_dissociation_enthalpy_ev": 4.297}
{"substituent": "methyl", "molecule": "CCCCCCCl", "product": "CCC[CH]CCCl + [H]", "bond_dissociation_enthalpy_ev": 4.299}
{"substituent": "vinyl", "molecule": "C=CCCCCCCl", "product": "C=CCC[CH]CCCl + [H]", "bond_dissociation_enthalpy_ev": 4.299}
{"substituent": "trifluoromethyl", "molecule": "FC(F)(F)CCCCCCl", "product": "FC(F)(F)CC[CH]CCCl + [H]", "bond_dissociation_enthalpy_ev": 4.301}
{"substituent": "amino", "molecule": "NCCCCCCl", "product": "NCC[CH]CCCl + [H]", "bond_dissociation_enthalpy_ev": 4.294}
{"substituent": "cyano", "molecule": "N#CCCCCCCl", "product": "N#CCC[CH]CCCl + [H]", "bond_dissociation_enthalpy_ev": 4.325}
{"substituent": "hydroxymethyl", "molecule": "OCCCCCCCl", "product": "OCCC[CH]CCCl + [H]", "bond_dissociation_enthalpy_ev": 4.298}
{"substituent": "acetyl", "molecule": "CC(=O)CCCCCCl", "product": "CC(=O)CC[CH]CCCl + [H]", "bond_dissociation_enthalpy_ev": 4.323}
{"substituent": "carbamoyl", "molecule": "NC(=O)CCCCCCl", "product": "NC(=O)CC[CH]CCCl + [H]", "bond_dissociation_enthalpy_ev": 4.313}
{"substituent": "mercapto", "molecule": "SCCCCCCl", "product": "SCC[CH]CCCl + [H]", "bond_dissociation_enthalpy_ev": 4.314}
{"substituent": "benzyl", "molecule": "ClCCCCCCc1ccccc1", "product": "ClCC[CH]CCCc1ccccc1 + [H]", "bond_dissociation_enthalpy_ev": 4.298}
{"substituent": "methylthio", "molecule": "CSCCCCCCl", "product": "CSCC[CH]CCCl + [H]", "bond_dissociation_enthalpy_ev": 4.281}
{"substituent": "cyclopropyl", "molecule": "ClCCCCCC1CC1", "product": "ClCC[CH]CCC1CC1 + [H]", "bond_dissociation_enthalpy_ev": 4.303}
{"substituent": "carboxy", "molecule": "O=C(O)CCCCCCl", "product": "O=C(O)CC[CH]CCCl + [H]", "bond_dissociation_enthalpy_ev": 4.318}
{"substituent": "methoxycarbonyl", "molecule": "COC(=O)CCCCCCl", "product": "COC(=O)CC[CH]CCCl + [H]", "bond_dissociation_enthalpy_ev": 4.313}
{"substituent": "tert-butyl", "molecule": "CC(C)(C)CCCCCCl", "product": "CC(C)(C)CC[CH]CCCl + [H]", "bond_dissociation_enthalpy_ev": 4.304}
{"substituent": "chloro", "molecule": "ClCCCCCCl", "product": "ClCC[CH]CCCl + [H]", "bond_dissociation_enthalpy_ev": 4.304}
{"substituent": "dimethylamino", "molecule": "CN(C)CCCCCCl", "product": "CN(C)CC[CH]CCCl + [H]", "bond_dissociation_enthalpy_ev": 4.292}
{"substituent": "bromo", "molecule": "ClCCCCCBr", "product": "ClCC[CH]CCBr + [H]", "bond_dissociation_enthalpy_ev": 4.316}

{"substituent": "acetyl", "molecule": "CCNS(=O)(=O)c1cccc(C(C)=O)c1", "product": "CC[NH] + CC(=O)c1cccc([S](=O)=O)c1", "bond_dissociation_enthalpy_ev": 3.240}
{"substituent": "phenyl", "molecule": "CCNS(=O)(=O)c1cccc(-c2ccccc2)c1", "product": "CC[NH] + O=[S](=O)c1cccc(-c2ccccc2)c1", "bond_dissociation_enthalpy_ev": 3.229}
{"substituent": "carboxy", "molecule": "CCNS(=O)(=O)c1cccc(C(=O)O)c1", "product": "CC[NH] + O=C(O)c1cccc([S](=O)=O)c1", "bond_dissociation_enthalpy_ev": 3.247}
{"substituent": "bromo", "molecule": "CCNS(=O)(=O)c1cccc(Br)c1", "product": "CC[NH] + O=[S](=O)c1cccc(Br)c1", "bond_dissociation_enthalpy_ev": 3.252}
{"substituent": "carbamoyl", "molecule": "CCNS(=O)(=O)c1cccc(C(N)=O)c1", "product": "CC[NH] + NC(=O)c1cccc([S](=O)=O)c1", "bond_dissociation_enthalpy_ev": 3.250}
{"substituent": "methoxycarbonyl", "molecule": "CCNS(=O)(=O)c1cccc(C(=O)OC)c1", "product": "CC[NH] + COC(=O)c1cccc([S](=O)=O)c1", "bond_dissociation_enthalpy_ev": 3.242}
{"substituent": "acetamido", "molecule": "CCNS(=O)(=O)c1cccc(NC(C)=O)c1", "product": "CC[NH] + CC(=O)Nc1cccc([S](=O)=O)c1", "bond_dissociation_enthalpy_ev": 3.227}
{"substituent": "methylsulfonyl", "molecule": "CCNS(=O)(=O)c1cccc(S(C)(=O)=O)c1", "product": "CC[NH] + CS(=O)(=O)c1cccc([S](=O)=O)c1", "bond_dissociation_enthalpy_ev": 3.283}
{"substituent": "chloro", "molecule": "CCNS(=O)(=O)c1cccc(Cl)c1", "product": "CC[NH] + O=[S](=O)c1cccc(Cl)c1", "bond_dissociation_enthalpy_ev": 3.250}
{"substituent": "cyano", "molecule": "CCNS(=O)(=O)c1cccc(C#N)c1", "product": "CC[NH] + N#Cc1cccc([S](=O)=O)c1", "bond_dissociation_enthalpy_ev": 3.272}
{"substituent": "formyl", "molecule": "CCNS(=O)(=O)c1cccc(C=O)c1", "product": "CC[NH] + O=Cc1cccc([S](=O)=O)c1", "bond_dissociation_enthalpy_ev": 3.249}
{"substituent": "isopropyl", "molecule": "CCNS(=O)(=O)c1cccc(C(C)C)c1", "product": "CC[NH] + CC(C)c1cccc([S](=O)=O)c1", "bond_dissociation_enthalpy_ev": 3.224}
{"substituent": "methoxy", "molecule": "CCNS(=O)(=O)c1cccc(OC)c1", "product": "CC[NH] + COc1cccc([S](=O)=O)c1", "bond_dissociation_enthalpy_ev": 3.221}
{"substituent": "amino", "molecule": "CCNS(=O)(=O)c1cccc(N)c1", "product": "CC[NH] + Nc1cccc([S](=O)=O)c1", "bond_dissociation_enthalpy_ev": 3.222}
{"substituent": "hydroxy", "molecule": "CCNS(=O)(=O)c1cccc(O)c1", "product": "CC[NH] + O=[S](=O)c1cccc(O)c1", "bond_dissociation_enthalpy_ev": 3.230}
{"substituent": "fluoro", "molecule": "CCNS(=O)(=O)c1cccc(F)c1", "product": "CC[NH] + O=[S](=O)c1cccc(F)c1", "bond_dissociation_enthalpy_ev": 3.246}
{"substituent": "acetoxy", "molecule": "CCNS(=O)(=O)c1cccc(OC(C)=O)c1", "product": "CC[NH] + CC(=O)Oc1cccc([S](=O)=O)c1", "bond_dissociation_enthalpy_ev": 3.266}
{"substituent": "vinyl", "molecule": "C=Cc1cccc(S(=O)(=O)NCC)c1", "product": "C=Cc1cccc([S](=O)=O)c1 + CC[NH]", "bond_dissociation_enthalpy_ev": 3.230}
{"substituent": "methyl", "molecule": "CCNS(=O)(=O)c1cccc(C)c1", "product": "CC[NH] + Cc1cccc([S](=O)=O)c1", "bond_dissociation_enthalpy_ev": 3.220}
{"substituent": "nitro", "molecule": "CCNS(=O)(=O)c1cccc([N+](=O)[O-])c1", "product": "CC[NH] + O=[N+]([O-])c1cccc([S](=O)=O)c1", "bond_dissociation_enthalpy_ev": 3.274}
{"substituent": "ethyl", "molecule": "CCNS(=O)(=O)c1cccc(CC)c1", "product": "CC[NH] + CCc1cccc([S](=O)=O)c1", "bond_dissociation_enthalpy_ev": 3.222}
{"substituent": "dimethylamino", "molecule": "CCNS(=O)(=O)c1cccc(N(C)C)c1", "product": "CC[NH] + CN(C)c1cccc([S](=O)=O)c1", "bond_dissociation_enthalpy_ev": 3.213}
{"substituent": "tert-butyl", "molecule": "CCNS(=O)(=O)c1cccc(C(C)(C)C)c1", "product": "CC[NH] + CC(C)(C)c1cccc([S](=O)=O)c1", "bond_dissociation_enthalpy_ev": 3.222}
{"substituent": "trifluoromethyl", "molecule": "CCNS(=O)(=O)c1cccc(C(F)(F)F)c1", "product": "CC[NH] + O=[S](=O)c1cccc(C(F)(F)F)c1", "bond_dissociation_enthalpy_ev": 3.262}
{"substituent": "ethynyl", "molecule": "C#Cc1cccc(S(=O)(=O)NCC)c1", "product": "C#Cc1cccc([S](=O)=O)c1 + CC[NH]", "bond_dissociation_enthalpy_ev": 3.243}
{"substituent": "cyclopropyl", "molecule": "CCNS(=O)(=O)c1cccc(C2CC2)c1", "product": "CC[NH] + O=[S](=O)c1cccc(C2CC2)c1", "bond_dissociation_enthalpy_ev": 3.231}
{"substituent": "H", "molecule": "CCNS(=O)(=O)c1ccccc1", "product": "CC[NH] + O=[S](=O)c1ccccc1", "bond_dissociation_enthalpy_ev": 3.225}
{"substituent": "methylthio", "molecule": "CCNS(=O)(=O)c1cccc(SC)c1", "product": "CC[NH] + CSc1cccc([S](=O)=O)c1", "bond_dissociation_enthalpy_ev": 3.229}
{"substituent": "mercapto", "molecule": "CCNS(=O)(=O)c1cccc(S)c1", "product": "CC[NH] + O=[S](=O)c1cccc(S)c1", "bond_dissociation_enthalpy_ev": 3.238}
{"substituent": "aminomethyl", "molecule": "CCNS(=O)(=O)c1cccc(CN)c1", "product": "CC[NH] + NCc1cccc([S](=O)=O)c1", "bond_dissociation_enthalpy_ev": 3.216}
{"substituent": "hydroxymethyl", "molecule": "CCNS(=O)(=O)c1cccc(CO)c1", "product": "CC[NH] + O=[S](=O)c1cccc(CO)c1", "bond_dissociation_enthalpy_ev": 3.230}

Deprotonation enthalpy:

{"substituent": "vinyl", "molecule": "C=CCNCC=O", "product": "C=CCN[CH-]C=O", "deprotonation_enthalpy_ev": 15.625}
{"substituent": "phenyl", "molecule": "O=CCNCc1ccccc1", "product": "O=C[CH-]NCc1ccccc1", "deprotonation_enthalpy_ev": 15.539}
{"substituent": "carboxy", "molecule": "O=CCNCC(=O)O", "product": "O=C[CH-]NCC(=O)O", "deprotonation_enthalpy_ev": 14.992}
{"substituent": "acetyl", "molecule": "CC(=O)CNCC=O", "product": "CC(=O)CN[CH-]C=O", "deprotonation_enthalpy_ev": 15.435}
{"substituent": "benzyl", "molecule": "O=CCNCCc1ccccc1", "product": "O=C[CH-]NCCc1ccccc1", "deprotonation_enthalpy_ev": 15.488}
{"substituent": "ethynyl", "molecule": "C#CCNCC=O", "product": "C#CCN[CH-]C=O", "deprotonation_enthalpy_ev": 15.528}
{"substituent": "cyclopropyl", "molecule": "O=CCNCC1CC1", "product": "O=C[CH-]NCC1CC1", "deprotonation_enthalpy_ev": 15.641}
{"substituent": "hydroxy", "molecule": "O=CCNCO", "product": "O=C[CH-]NCO", "deprotonation_enthalpy_ev": 15.162}
{"substituent": "acetoxy", "molecule": "CC(=O)OCNCC=O", "product": "CC(=O)OCN[CH-]C=O", "deprotonation_enthalpy_ev": 15.439}
{"substituent": "carbamoyl", "molecule": "NC(=O)CNCC=O", "product": "NC(=O)CN[CH-]C=O", "deprotonation_enthalpy_ev": 14.899}
{"substituent": "acetamido", "molecule": "CC(=O)NCNCC=O", "product": "CC(=O)NCN[CH-]C=O", "deprotonation_enthalpy_ev": 14.986}
{"substituent": "mercapto", "molecule": "O=CCNCS", "product": "O=C[CH-]NCS", "deprotonation_enthalpy_ev": 15.455}
{"substituent": "methylsulfonyl", "molecule": "CS(=O)(=O)CNCC=O", "product": "CS(=O)(=O)CN[CH-]C=O", "deprotonation_enthalpy_ev": 15.130}
{"substituent": "cyano", "molecule": "N#CCNCC=O", "product": "N#CCN[CH-]C=O", "deprotonation_enthalpy_ev": 15.196}
{"substituent": "methylthio", "molecule": "CSCNCC=O", "product": "CSCN[CH-]C=O", "deprotonation_enthalpy_ev": 15.434}
{"substituent": "amino", "molecule": "NCNCC=O", "product": "NCN[CH-]C=O", "deprotonation_enthalpy_ev": 15.525}
{"substituent": "aminomethyl", "molecule": "NCCNCC=O", "product": "NCCN[CH-]C=O", "deprotonation_enthalpy_ev": 15.357}
{"substituent": "methyl", "molecule": "CCNCC=O", "product": "CCN[CH-]C=O", "deprotonation_enthalpy_ev": 15.669}
{"substituent": "dimethylamino", "molecule": "CN(C)CNCC=O", "product": "CN(C)CN[CH-]C=O", "deprotonation_enthalpy_ev": 15.655}
{"substituent": "nitro", "molecule": "O=CCNC[N+](=O)[O-]", "product": "O=C[CH-]NC[N+](=O)[O-]", "deprotonation_enthalpy_ev": 15.262}
{"substituent": "formyl", "molecule": "O=CCNCC=O", "product": "O=C[CH-]NCC=O", "deprotonation_enthalpy_ev": 15.306}
{"substituent": "hydroxymethyl", "molecule": "O=CCNCCO", "product": "O=C[CH-]NCCO", "deprotonation_enthalpy_ev": 15.182}
{"substituent": "methoxy", "molecule": "COCNCC=O", "product": "COCN[CH-]C=O", "deprotonation_enthalpy_ev": 15.542}
{"substituent": "tert-butyl", "molecule": "CC(C)(C)CNCC=O", "product": "CC(C)(C)CN[CH-]C=O", "deprotonation_enthalpy_ev": 15.616}
{"substituent": "trifluoromethyl", "molecule": "O=CCNCC(F)(F)F", "product": "O=C[CH-]NCC(F)(F)F", "deprotonation_enthalpy_ev": 15.332}
{"substituent": "fluoro", "molecule": "O=CCNCF", "product": "O=C[CH-]NCF", "deprotonation_enthalpy_ev": 15.566}
{"substituent": "isopropyl", "molecule": "CC(C)CNCC=O", "product": "CC(C)CN[CH-]C=O", "deprotonation_enthalpy_ev": 15.639}
{"substituent": "ethyl", "molecule": "CCCNCC=O", "product": "CCCN[CH-]C=O", "deprotonation_enthalpy_ev": 15.594}
{"substituent": "methoxycarbonyl", "molecule": "COC(=O)CNCC=O", "product": "COC(=O)CN[CH-]C=O", "deprotonation_enthalpy_ev": 15.520}
{"substituent": "H", "molecule": "CNCC=O", "product": "CN[CH-]C=O", "deprotonation_enthalpy_ev": 15.693}